Vibrations, calculated (isolated molecules, harmonic)

**CCCC(=S)P(C)C, C6H13PS**

Harmonic vibrations (cm^-1): 51, 62, 96, 160, 180, 188, 210, 228, 248, 261, 312, 367, 384, 538, 575, 691, 738, 786, 835, 853, 888, 898, 911, 955, 984, 1057, 1093, 1166, 1186, 1259, 1288, 1316, 1331, 1361, 1378, 1423, 1459, 1463, 1475, 1477, 1488, 1493, 1506, 1510, 3027, 3034, 3038, 3038, 3040, 3076, 3094, 3116, 3121, 3122, 3125, 3135, 3152
Zero-point energy: 468.0 kJ/mol
Entropy at 298.15 K (vibrations below 60 cm^-1 counted as 60): 436.5 J/(mol K)
Rotational constants (GHz): 1.663, 1.130, 0.816

**CCCC(C)=S, C5H10S**

Harmonic vibrations (cm^-1): 57, 86, 150, 182, 246, 298, 370, 421, 534, 745, 754, 882, 900, 987, 1007, 1064, 1070, 1113, 1218, 1251, 1302, 1316, 1352, 1377, 1398, 1418, 1479, 1486, 1493, 1502, 1507, 1516, 3026, 3030, 3038, 3041, 3079, 3090, 3106, 3117, 3120, 3160
Zero-point energy: 366.6 kJ/mol
Entropy at 298.15 K (vibrations below 60 cm^-1 counted as 60): 368.7 J/(mol K)
Rotational constants (GHz): 4.984, 1.497, 1.254

**CN(C)C(=S)CCc1ccccc1, C11H15NS**

Harmonic vibrations (cm^-1): 45, 56, 67, 97, 119, 132, 146, 192, 266, 295, 332, 370, 413, 424, 445, 492, 503, 558, 625, 632, 683, 715, 768, 777, 865, 878, 929, 946, 963, 992, 1007, 1018, 1033, 1050, 1079, 1092, 1118, 1131, 1166, 1172, 1173, 1199, 1207, 1234, 1247, 1317, 1323, 1341, 1366, 1378, 1439, 1447, 1478, 1485, 1487, 1494, 1495, 1500, 1526, 1533, 1564, 1630, 1652, 3037, 3044, 3052, 3070, 3100, 3107, 3117, 3126, 3150, 3163, 3169, 3184, 3193, 3206, 3213
Zero-point energy: 628.3 kJ/mol
Entropy at 298.15 K (vibrations below 60 cm^-1 counted as 60): 478.6 J/(mol K)
Rotational constants (GHz): 1.178, 0.512, 0.461

**CN(C)C(=S)Cc1cccs1, C8H11NS2**

Harmonic vibrations (cm^-1): 31, 39, 72, 83, 116, 154, 224, 231, 257, 313, 398, 443, 478, 512, 534, 573, 621, 704, 706, 758, 782, 853, 867, 890, 920, 991, 1055, 1082, 1092, 1118, 1125, 1160, 1169, 1175, 1244, 1274, 1314, 1354, 1391, 1440, 1451, 1478, 1479, 1482, 1497, 1501, 1518, 1561, 1577, 3038, 3045, 3048, 3109, 3116, 3118, 3151, 3192, 3207, 3224, 3257
Zero-point energy: 464.1 kJ/mol
Entropy at 298.15 K (vibrations below 60 cm^-1 counted as 60): 457.1 J/(mol K)
Rotational constants (GHz): 1.538, 0.513, 0.472